**Computed conformers (isolated molecules, atoms numbered as in the SMILES, hydrogens last, from a machine-learned potential, ±0.1 kcal/mol)**

**CNc1ccccc1CCC[C@@H]1CCC[C@H]1Cc1ccccc1S**

| conformer | shape | relative energy (kcal/mol) |
| --- | --- | --- |
| 1 | C1-N2-C3-C4 -18°; C7-C8-C9-C10 -103°; C8-C9-C10-C11 61°; C9-C10-C11-C12 -174°; C10-C11-C12-C13 -75° | 0.00 |
| 2 | C1-N2-C3-C4 -15°; C7-C8-C9-C10 97°; C8-C9-C10-C11 -179°; C9-C10-C11-C12 -178°; C10-C11-C12-C13 -60° | 1.54 |
| 3 | C1-N2-C3-C4 -15°; C7-C8-C9-C10 -1°; C8-C9-C10-C11 178°; C9-C10-C11-C12 62°; C10-C11-C12-C13 -84° | 2.22 |
| 4 | C1-N2-C3-C4 17°; C7-C8-C9-C10 102°; C8-C9-C10-C11 -179°; C9-C10-C11-C12 -64°; C10-C11-C12-C13 -59° | 2.31 |
| 5 | C1-N2-C3-C4 -18°; C7-C8-C9-C10 -82°; C8-C9-C10-C11 -65°; C9-C10-C11-C12 176°; C10-C11-C12-C13 -65° | 3.12 |

**C=C[C@@H](Cl)N/C=C/Br**

| conformer | shape | relative energy (kcal/mol) |
| --- | --- | --- |
| 1 | C1-C2-C3-Cl4 -138°; C2-C3-N5-C6 169°; C3-N5-C6-C7 146° | 0.00 |
| 2 | C1-C2-C3-Cl4 -1°; C2-C3-N5-C6 169°; C3-N5-C6-C7 146° | 0.46 |
| 3 | C1-C2-C3-Cl4 4°; C2-C3-N5-C6 -59°; C3-N5-C6-C7 -147° | 0.91 |
| 4 | C1-C2-C3-Cl4 17°; C2-C3-N5-C6 -62°; C3-N5-C6-C7 4° | 1.46 |
| 5 | C1-C2-C3-Cl4 -142°; C2-C3-N5-C6 -68°; C3-N5-C6-C7 10° | 1.65 |